Calculated conformers of CC(=O)N/C=C/C=C/CC(=O)O (gas phase, atoms numbered as in the SMILES, hydrogens last, from a machine-learned potential, ±0.1 kcal/mol):

| conformer | shape | energy above the lowest (kcal/mol) |
| --- | --- | --- |
| 1 | C1-C2-N4-C5 -179°; C2-N4-C5-C6 -180°; C5-C6-C7-C8 180°; C7-C8-C9-C10 -128°; C8-C9-C10-O11 -11° | 0.00 |
| 2 | C1-C2-N4-C5 -177°; C2-N4-C5-C6 179°; C5-C6-C7-C8 179°; C7-C8-C9-C10 127°; C8-C9-C10-O11 10° | 0.01 |
| 3 | C1-C2-N4-C5 -179°; C2-N4-C5-C6 179°; C5-C6-C7-C8 180°; C7-C8-C9-C10 -116°; C8-C9-C10-O11 120° | 0.40 |
| 4 | C1-C2-N4-C5 -1°; C2-N4-C5-C6 -178°; C5-C6-C7-C8 -180°; C7-C8-C9-C10 -127°; C8-C9-C10-O11 -8° | 1.50 |
| 5 | C1-C2-N4-C5 -179°; C2-N4-C5-C6 179°; C5-C6-C7-C8 -180°; C7-C8-C9-C10 -3°; C8-C9-C10-O11 -29° | 1.94 |